Bonds broken and formed (computed, gas phase, 298.15 K, bond dissociation enthalpies in kJ/mol, from a machine-learned potential, ±2 kJ/mol)

O=Cc1cccc(F)c1 + water, O → O=Cc1cccc(O)c1 + hydrogen fluoride, F
Broken: C-F in O=Cc1cccc(F)c1 528, O-H in water, O 496
Formed: C-O in O=Cc1cccc(O)c1 469, F-H in hydrogen fluoride, F 570
ΔH = 1024 - 1039 = -15 kJ/mol

C[Si](C)(C)c1cccnc1-c1ccc(N)cc1 + chlorine, ClCl → C[Si](C)(C)c1cccnc1-c1ccc(N)c(Cl)c1 + hydrogen chloride, Cl
Broken: C-H in C[Si](C)(C)c1cccnc1-c1ccc(N)cc1 473, Cl-Cl in chlorine, ClCl 242
Formed: C-Cl in C[Si](C)(C)c1cccnc1-c1ccc(N)c(Cl)c1 413, H-Cl in hydrogen chloride, Cl 431
ΔH = 715 - 844 = -129 kJ/mol

C#CCCC(Cl)P(C)C + hydrogen chloride, Cl → CP(C)C(Cl)CCCl + acetylene, C#C
Broken: C-C in C#CCCC(Cl)P(C)C 527, Cl-H in hydrogen chloride, Cl 431
Formed: C-Cl in CP(C)C(Cl)CCCl 358, C-H in acetylene, C#C 557
ΔH = 958 - 915 = 43 kJ/mol